Calculated positions (Å) and forces (eV/Å, ±0.009), a distorted molecule. Atoms in the order of the SMILES, hydrogens last

# C/C(=C\CF)[S@](C)=O

Energy above the relaxed shape: 0.122 eV

17
positions, forces
C -0.316 -1.546 -0.325 0.407 0.420 -1.799
C -0.380 -0.131 0.148 0.775 0.037 1.077
C 0.173 0.420 1.247 -1.221 0.656 -1.204
C 0.978 -0.205 2.284 1.762 -0.701 -0.250
F 1.363 -1.516 1.960 -0.136 0.300 0.025
S -1.377 0.947 -0.832 -0.477 1.129 0.344
C -0.303 0.971 -2.245 0.203 -0.279 -0.460
O -1.302 2.318 -0.237 -0.087 -0.629 -0.262
H -0.346 -2.237 0.470 0.036 -0.716 0.824
H -1.161 -1.742 -0.999 0.121 -0.013 0.199
H 0.606 -1.724 -0.934 -0.628 0.107 0.580
H -0.064 1.482 1.407 0.178 -0.363 -0.065
H 0.459 -0.273 3.208 -0.512 0.079 0.862
H 1.923 0.352 2.441 -0.537 -0.147 -0.033
H -0.210 -0.046 -2.628 0.083 0.073 -0.029
H -0.711 1.615 -3.016 -0.271 0.025 0.055
H 0.652 1.366 -1.931 0.301 0.022 0.135